Computed isomers (isolated molecules, 298.15 K)

C10H23NOSi (±0.01 eV)

| isomer | enthalpy above the lowest of these (eV) |
| --- | --- |
| CN[C@H]1C[C@@H](O)C[C@H]([Si](C)(C)C)C1 | 0.126 |
| CN[C@H]1C[C@H](O)C[C@@H]([Si](C)(C)C)C1 | 0.027 |
| CN[C@H]1C[C@H](O)C[C@H]([Si](C)(C)C)C1 | 0.010 |
| CN[C@H]1C[C@@H](O)C[C@@H]([Si](C)(C)C)C1 | 0.000 |

C16H25N4O3P (±0.04 eV)

| isomer | enthalpy above the lowest of these (eV) |
| --- | --- |
| CO[C@H]1CC[C@@H](/N=C/c2ccccc2[P@](C)C[N+](=O)[O-])C[C@H]1NN | 5.870 |
| CC(=O)C[P@](C)c1cc(O)nc(NC(=O)NC2CCCCCC2)n1 | 0.000 |

C13H17N (±0.01 eV)

| isomer | enthalpy above the lowest of these (eV) |
| --- | --- |
| NCc1cccc(/C=C\C2CCC2)c1 | 0.078 |
| NCc1cccc(/C=C/C2CCC2)c1 | 0.000 |

C8H10OS (±0.009 eV)

| isomer | enthalpy above the lowest of these (eV) |
| --- | --- |
| C#C[C@H]1CCC(=O)[C@@H](S)C1 | 0.031 |
| C#C[C@H]1CCC(=O)[C@H](S)C1 | 0.000 |

C9H10N2O (±0.02 eV)

| isomer | enthalpy above the lowest of these (eV) |
| --- | --- |
| c1cc(N2C[C@H]2[C@H]2CO2)ccn1 | 2.438 |
| C=CC/C(=N\O)c1ccncc1 | 2.073 |
| C#CCc1ccnc(CCO)n1 | 1.599 |
| CC(=O)c1nccc(C2CC2)n1 | 0.708 |
| CC(=O)c1cnc(C2CC2)nc1 | 0.641 |
| N#Cc1ccc(COCN)cc1 | 0.430 |
| OCCn1ncc2ccccc21 | 0.304 |
| NC(=O)c1ccncc1C1CC1 | 0.284 |
| NC(=O)c1cnccc1C1CC1 | 0.211 |
| NC(=O)c1cncc(C2CC2)c1 | 0.154 |
| NCc1ccc2c(O)c[nH]c2c1 | 0.014 |
| N#C[C@](N)(O)Cc1ccccc1 | 0.000 |

C11H10F2O (±0.01 eV)

| isomer | enthalpy above the lowest of these (eV) |
| --- | --- |
| O=C1[C@H](F)CC[C@H]1c1ccc(F)cc1 | 0.007 |
| O=C1[C@@H](F)CC[C@H]1c1ccc(F)cc1 | 0.000 |

C13H13NO3S (±0.03 eV)

| isomer | enthalpy above the lowest of these (eV) |
| --- | --- |
| COc1ccc(-c2ncccc2S(C)(=O)=O)cc1 | 1.046 |
| O=S(=O)(NCc1ccccc1)c1cccc(O)c1 | 0.386 |
| Nc1ccc(COS(=O)(=O)c2ccccc2)cc1 | 0.294 |
| O=S(=O)(NCO)c1cccc(-c2ccccc2)c1 | 0.288 |
| COS(=O)(=O)c1cccc(-c2ccc(N)cc2)c1 | 0.250 |
| Nc1ccc(COC(=O)OCc2cccs2)cc1 | 0.000 |

C9H17FOSi (±0.01 eV)

| isomer | enthalpy above the lowest of these (eV) |
| --- | --- |
| C=C[C@H](F)OC/C=C\[Si](C)(C)C | 0.064 |
| C=C[C@H](F)OC/C=C/[Si](C)(C)C | 0.000 |